## Computed geometry and vibrations (gas phase, Å, at the energy minimum)

### CSCNS(=O)(=O)c1cccc(N(C)C)c1, C10H16N2O2S2

32
CSCNS(=O)(=O)c1cccc(N(C)C)c1 C10H16N2O2S2
C 2.34 1.76 1.60
C 0.21 0.90 -0.01
H 0.45 1.16 -3.85
H 3.36 3.21 -0.81
H 4.08 1.65 -1.24
H 1.93 0.87 2.08
O -2.32 0.45 1.33
C 3.66 2.23 -0.42
H 4.43 2.37 0.33
C -0.88 0.62 -0.81
S -1.61 -3.99 0.82
H -3.44 -4.89 2.02
C 1.49 1.35 -2.00
O -3.47 0.44 -0.88
C -3.04 -3.88 1.91
H -1.18 -1.78 1.63
H 3.29 1.97 2.07
S -2.38 0.08 -0.04
C -1.26 -2.24 0.65
H 0.09 0.85 1.06
C -0.83 0.69 -2.20
H -1.71 0.50 -2.80
N 2.55 1.52 0.19
H -2.49 -1.93 -1.00
C 1.44 1.27 -0.59
C 0.38 1.07 -2.78
H 1.66 2.59 1.80
H -2.74 -3.50 2.88
H -0.29 -2.17 0.15
H -3.80 -3.24 1.47
N -2.32 -1.56 -0.07
H 2.40 1.65 -2.49

Frequencies (harmonic, cm-1): 20, 26, 39, 60, 90, 123, 130, 136, 163, 167, 172, 202, 227, 272, 284, 296, 309, 332, 379, 418, 448, 461, 514, 527, 551, 587, 626, 635, 699, 701, 726, 790, 795, 826, 866, 883, 897, 928, 982, 983, 989, 1011, 1028, 1086, 1088, 1110, 1128, 1136, 1157, 1191, 1200, 1215, 1234, 1270, 1321, 1336, 1351, 1358, 1385, 1388, 1440, 1450, 1471, 1474, 1488, 1492, 1495, 1498, 1503, 1519, 1530, 1541, 1616, 1649, 2991, 2998, 3034, 3052, 3089, 3090, 3118, 3139, 3145, 3148, 3157, 3191, 3216, 3225, 3233, 3556
Zero-point energy: 7.055 eV
Entropy at 298.15 K (vibrations below 60 cm^-1 counted as 60): 564.6 J/(mol K)
Rotational constants (GHz): 0.649, 0.240, 0.213

### CSCNS(=O)(=O)c1cccc(NC(C)=O)c1, C10H14N2O3S2

31
CSCNS(=O)(=O)c1cccc(NC(C)=O)c1 C10H14N2O3S2
S 0.26 -0.65 -2.44
H -2.07 -1.93 2.50
C -0.98 -0.05 -0.10
H -3.21 2.75 2.93
H 1.88 1.34 -1.39
C -0.52 -1.07 -0.91
C 2.36 0.39 -1.17
C -2.54 0.70 3.18
N -2.02 0.72 1.91
H -1.24 -3.73 1.03
H 2.16 0.12 -0.13
H 3.79 2.28 -2.95
S 4.15 0.57 -1.30
H 3.73 0.64 -3.66
H 2.27 -1.52 -2.02
O -2.67 -0.31 3.84
H -3.69 1.95 4.44
C -1.16 -2.70 0.71
C -1.63 -1.69 1.55
C -0.60 -2.40 -0.53
C 4.24 1.28 -2.94
N 1.87 -0.59 -2.12
C -2.90 2.06 3.71
O -0.13 0.68 -2.77
H -1.96 1.62 1.47
H -2.03 2.49 4.21
O 0.09 -1.74 -3.34
H -0.92 0.97 -0.44
C -1.55 -0.36 1.14
H -0.25 -3.18 -1.19
H 5.29 1.36 -3.20

Frequencies (harmonic, cm-1): 19, 23, 33, 40, 44, 82, 88, 113, 135, 163, 168, 202, 225, 251, 262, 303, 330, 348, 354, 411, 447, 479, 520, 528, 541, 586, 609, 622, 630, 670, 701, 726, 748, 792, 813, 857, 885, 897, 930, 941, 983, 988, 1010, 1011, 1025, 1029, 1058, 1088, 1105, 1128, 1188, 1202, 1235, 1259, 1264, 1322, 1333, 1347, 1359, 1390, 1405, 1434, 1444, 1474, 1479, 1492, 1495, 1498, 1520, 1567, 1636, 1648, 1768, 3033, 3052, 3055, 3119, 3129, 3145, 3157, 3170, 3183, 3196, 3214, 3257, 3560, 3635
Zero-point energy: 6.547 eV
Entropy at 298.15 K (vibrations below 60 cm^-1 counted as 60): 584.1 J/(mol K)
Rotational constants (GHz): 0.595, 0.190, 0.166

### CSCNS(=O)(=O)c1cccc(OC(C)=O)c1, C10H13NO4S2

30
CSCNS(=O)(=O)c1cccc(OC(C)=O)c1 C10H13NO4S2
C 2.26 -0.10 -0.34
C 2.89 -3.63 0.34
C -4.79 0.03 0.86
H 3.68 0.25 -1.89
H 2.25 -4.51 0.33
C 1.16 2.35 -1.02
H 3.72 -3.76 -0.35
H -4.56 -0.42 1.82
C 2.82 0.64 -1.37
H -2.02 -0.40 1.17
C -2.17 -0.11 0.13
H 0.76 -0.21 1.20
C 2.09 -2.43 -0.06
H 3.30 -3.47 1.34
H -5.83 -0.19 0.60
H 2.72 2.46 -2.48
O 0.93 -2.42 -0.38
O 2.87 -1.31 -0.01
H -1.42 -0.62 -0.48
O -1.03 3.50 0.54
N -2.07 1.34 0.05
H 0.72 3.31 -1.26
C 0.62 1.58 0.01
H -2.25 1.73 -0.87
C 2.28 1.88 -1.69
C 1.17 0.36 0.38
H -4.65 1.11 0.91
O -0.83 1.60 2.15
S -0.86 2.11 0.82
S -3.77 -0.68 -0.44

Frequencies (harmonic, cm-1): 22, 27, 41, 43, 60, 82, 88, 103, 133, 160, 166, 190, 232, 273, 283, 307, 324, 335, 366, 426, 451, 476, 527, 537, 582, 592, 608, 622, 676, 700, 726, 730, 793, 810, 859, 876, 915, 929, 934, 952, 982, 1001, 1017, 1027, 1032, 1072, 1080, 1098, 1117, 1177, 1200, 1236, 1242, 1251, 1304, 1329, 1339, 1360, 1389, 1411, 1441, 1461, 1473, 1480, 1487, 1493, 1496, 1514, 1640, 1641, 1822, 3038, 3052, 3068, 3122, 3143, 3144, 3156, 3186, 3198, 3212, 3220, 3222, 3560
Zero-point energy: 6.192 eV
Entropy at 298.15 K (vibrations below 60 cm^-1 counted as 60): 580.8 J/(mol K)
Rotational constants (GHz): 0.485, 0.267, 0.197

### CSCNS(=O)(=O)c1cccc(S)c1, C8H11NO2S3

25
CSCNS(=O)(=O)c1cccc(S)c1 C8H11NO2S3
C 1.86 0.06 0.38
C -1.30 0.64 -1.17
C -2.19 1.71 -1.16
H -3.78 2.69 -0.10
H 3.54 -2.19 0.67
S -0.18 -1.61 -0.11
H 5.12 -1.50 1.10
H -0.61 0.49 -1.98
C 4.20 -1.33 0.55
H 1.35 1.01 0.58
H 0.87 -1.13 1.79
S -2.23 2.92 -2.45
C -1.34 -0.27 -0.12
O 0.32 -1.74 -1.44
C -3.10 0.94 0.94
C -2.23 -0.14 0.94
H -2.25 -0.88 1.72
S 3.42 0.14 1.25
H -1.36 2.30 -3.25
H 2.02 -0.03 -0.69
N 1.08 -1.10 0.81
C -3.09 1.86 -0.10
O -0.76 -2.69 0.60
H -3.81 1.06 1.74
H 4.43 -1.18 -0.50

Frequencies (harmonic, cm-1): 22, 24, 39, 87, 128, 133, 140, 161, 168, 188, 225, 262, 300, 321, 331, 378, 428, 436, 480, 505, 582, 595, 619, 683, 697, 726, 789, 802, 804, 865, 905, 928, 930, 940, 983, 999, 1013, 1028, 1088, 1106, 1117, 1152, 1189, 1207, 1236, 1300, 1322, 1337, 1359, 1391, 1441, 1451, 1475, 1491, 1495, 1502, 1618, 1628, 2718, 3035, 3052, 3119, 3146, 3157, 3186, 3200, 3202, 3214, 3563
Zero-point energy: 5.030 eV
Entropy at 298.15 K (vibrations below 60 cm^-1 counted as 60): 522.3 J/(mol K)
Rotational constants (GHz): 0.732, 0.271, 0.237

### CSc1cccc(S(=O)(=O)NCBr)c1, C8H10BrNO2S2

24
CSc1cccc(S(=O)(=O)NCBr)c1 C8H10BrNO2S2
C 1.12 -1.05 -1.65
C 2.40 -0.54 -1.43
O -2.09 -1.68 0.34
H -0.05 1.62 2.64
O -1.42 -2.49 -1.93
H -3.09 0.52 0.10
H -3.60 1.33 -1.41
C 1.75 0.20 0.78
C 0.18 -0.92 -0.64
N -2.28 -0.24 -1.63
H 3.70 0.48 -0.08
C 0.47 -0.31 0.57
H 3.15 -0.64 -2.20
C -2.79 0.85 -0.88
Br -1.50 2.34 -0.57
H 0.95 1.63 4.10
C 0.71 1.09 3.19
S 2.25 1.02 2.25
S -1.47 -1.49 -0.93
H -0.30 -0.26 1.33
H 0.37 0.09 3.46
C 2.71 0.08 -0.24
H 0.86 -1.55 -2.58
H -2.03 -0.07 -2.59

Frequencies (harmonic, cm-1): 18, 34, 51, 57, 108, 120, 178, 217, 228, 254, 262, 301, 333, 343, 372, 434, 443, 473, 509, 528, 569, 582, 621, 681, 694, 747, 776, 800, 826, 896, 928, 951, 979, 991, 998, 1012, 1104, 1119, 1141, 1152, 1189, 1207, 1231, 1288, 1303, 1342, 1361, 1406, 1444, 1459, 1478, 1491, 1494, 1504, 1615, 1630, 3046, 3132, 3138, 3151, 3182, 3202, 3213, 3218, 3232, 3594
Zero-point energy: 4.797 eV
Entropy at 298.15 K (vibrations below 60 cm^-1 counted as 60): 513.7 J/(mol K)
Rotational constants (GHz): 0.482, 0.356, 0.265

### CSc1cccc(S(=O)(=O)NCC(=O)O)c1, C9H11NO4S2

27
CSc1cccc(S(=O)(=O)NCC(=O)O)c1 C9H11NO4S2
O -0.83 -0.22 2.51
C 1.04 1.61 -1.46
C 1.71 -0.82 -0.20
H -2.41 -0.35 0.56
H -0.08 -2.72 1.23
C -1.03 0.84 1.71
C 0.71 -3.24 0.69
S -1.59 0.91 -1.69
H -0.35 -1.37 -0.59
H 0.76 2.53 -1.94
H -3.12 0.95 1.49
C 0.42 -0.61 -0.67
C 2.66 0.19 -0.37
N -2.25 1.53 -0.32
H 3.09 2.14 -1.13
C -2.27 0.68 0.86
O -1.64 1.97 -2.64
H 0.38 -3.50 -0.32
H 3.67 0.03 -0.00
O -2.22 -0.35 -1.90
C 0.10 0.60 -1.28
H -1.91 2.47 -0.14
S 2.22 -2.27 0.64
H 0.97 -4.16 1.22
C 2.34 1.38 -1.00
H -0.05 -0.04 3.04
O -0.32 1.81 1.71

Frequencies (harmonic, cm-1): 31, 43, 54, 73, 79, 113, 125, 183, 217, 229, 234, 268, 293, 329, 346, 365, 395, 438, 462, 484, 510, 536, 578, 589, 625, 651, 671, 692, 699, 748, 801, 809, 845, 895, 900, 929, 980, 991, 1000, 1011, 1027, 1103, 1120, 1136, 1148, 1181, 1189, 1210, 1249, 1300, 1325, 1341, 1361, 1391, 1417, 1442, 1473, 1479, 1482, 1494, 1504, 1616, 1628, 1824, 3046, 3065, 3139, 3141, 3150, 3182, 3202, 3219, 3224, 3545, 3757
Zero-point energy: 5.476 eV
Entropy at 298.15 K (vibrations below 60 cm^-1 counted as 60): 531.9 J/(mol K)
Rotational constants (GHz): 0.611, 0.358, 0.317